Enthalpies of isomers of C8H12O5 (computed, isolated molecules, 298.15 K, ±0.2 kcal/mol):

| isomer | enthalpy above the lowest of these (kcal/mol) |
| --- | --- |
| C[C@H](CC(=O)O)OC(=O)C[C@@H]1CO1 | 0.0 |
| C[C@H](CC(=O)O)OC(=O)C[C@H]1CO1 | 0.1 |